Conformers, calculated (isolated molecules, atoms numbered as in the SMILES, hydrogens last, from a machine-learned potential, ±0.1 kcal/mol)

**FCCOc1ccc(OC(F)(F)F)cc1**

| conformer | shape | energy above the lowest (kcal/mol) |
| --- | --- | --- |
| 1 | F1-C2-C3-O4 -71°; C2-C3-O4-C5 178°; C3-O4-C5-C6 -178°; C7-C8-O9-C10 179°; C8-O9-C10-F11 61° | 0.00 |
| 2 | F1-C2-C3-O4 71°; C2-C3-O4-C5 -176°; C3-O4-C5-C6 -4°; C7-C8-O9-C10 165°; C8-O9-C10-F11 -173° | 0.16 |
| 3 | F1-C2-C3-O4 180°; C2-C3-O4-C5 -180°; C3-O4-C5-C6 180°; C7-C8-O9-C10 0°; C8-O9-C10-F11 180° | 0.46 |
| 4 | F1-C2-C3-O4 -73°; C2-C3-O4-C5 99°; C3-O4-C5-C6 -17°; C7-C8-O9-C10 -1°; C8-O9-C10-F11 61° | 1.16 |
| 5 | F1-C2-C3-O4 -74°; C2-C3-O4-C5 100°; C3-O4-C5-C6 -18°; C7-C8-O9-C10 -177°; C8-O9-C10-F11 59° | 1.23 |

**CC(=O)CCN(C=O)CCc1ccccc1**

| conformer | shape | energy above the lowest (kcal/mol) |
| --- | --- | --- |
| 1 | C1-C2-C4-C5 166°; C2-C4-C5-N6 -67°; C4-C5-N6-C7 -74°; C5-N6-C7-O8 5°; C5-N6-C9-C10 73° | 0.00 |
| 2 | C1-C2-C4-C5 169°; C2-C4-C5-N6 -69°; C4-C5-N6-C7 -73°; C5-N6-C7-O8 1°; C5-N6-C9-C10 86° | 0.52 |
| 3 | C1-C2-C4-C5 153°; C2-C4-C5-N6 -69°; C4-C5-N6-C7 100°; C5-N6-C7-O8 178°; C5-N6-C9-C10 64° | 0.68 |
| 4 | C1-C2-C4-C5 166°; C2-C4-C5-N6 -70°; C4-C5-N6-C7 -74°; C5-N6-C7-O8 2°; C5-N6-C9-C10 72° | 0.95 |
| 5 | C1-C2-C4-C5 171°; C2-C4-C5-N6 177°; C4-C5-N6-C7 73°; C5-N6-C7-O8 -2°; C5-N6-C9-C10 69° | 2.57 |

**O=C(CCF)OC(=O)COc1ccccc1**

| conformer | shape | energy above the lowest (kcal/mol) |
| --- | --- | --- |
| 1 | O1-C2-C3-C4 19°; C2-C3-C4-F5 72°; O1-C2-O6-C7 24°; C2-O6-C7-O8 -138°; O6-C7-C9-O10 22° | 0.00 |
| 2 | O1-C2-C3-C4 -3°; C2-C3-C4-F5 -179°; O1-C2-O6-C7 28°; C2-O6-C7-O8 -142°; O6-C7-C9-O10 25° | 0.82 |
| 3 | O1-C2-C3-C4 2°; C2-C3-C4-F5 180°; O1-C2-O6-C7 -25°; C2-O6-C7-O8 141°; O6-C7-C9-O10 -27° | 0.84 |
| 4 | O1-C2-C3-C4 107°; C2-C3-C4-F5 69°; O1-C2-O6-C7 141°; C2-O6-C7-O8 -17°; O6-C7-C9-O10 172° | 1.99 |
| 5 | O1-C2-C3-C4 48°; C2-C3-C4-F5 -175°; O1-C2-O6-C7 -119°; C2-O6-C7-O8 10°; O6-C7-C9-O10 35° | 2.00 |

**N[C@@H](CNc1ccc2c(c1)[C@H]1NCC[C@@H]21)c1[nH]ccc1CO**

| conformer | shape | energy above the lowest (kcal/mol) |
| --- | --- | --- |
| 1 | H23-N1-C2-C3 60°; N1-C2-C3-N4 177°; C2-C3-N4-C5 -178°; C3-N4-C5-C6 162°; N1-C2-C16-N17 122°; hydrogen bond O22-H···N1 1.98 Å | 0.00 |
| 2 | H23-N1-C2-C3 56°; N1-C2-C3-N4 177°; C2-C3-N4-C5 -177°; C3-N4-C5-C6 -18°; N1-C2-C16-N17 97° | 1.81 |
| 3 | H23-N1-C2-C3 76°; N1-C2-C3-N4 53°; C2-C3-N4-C5 -171°; C3-N4-C5-C6 160°; N1-C2-C16-N17 -86°; hydrogen bond N4-H···N1 2.25 Å | 2.37 |
| 4 | H23-N1-C2-C3 56°; N1-C2-C3-N4 176°; C2-C3-N4-C5 -175°; C3-N4-C5-C6 164°; N1-C2-C16-N17 -42° | 3.28 |
| 5 | H23-N1-C2-C3 58°; N1-C2-C3-N4 176°; C2-C3-N4-C5 -179°; C3-N4-C5-C6 162°; N1-C2-C16-N17 125°; hydrogen bond O22-H···N1 1.98 Å | 3.50 |

**N[C@@H](CNc1ccc2c(c1)[C@H]1NCC[C@H]21)c1[nH]ccc1CO**

| conformer | shape | energy above the lowest (kcal/mol) |
| --- | --- | --- |
| 1 | H23-N1-C2-C3 169°; N1-C2-C3-N4 169°; C2-C3-N4-C5 176°; C3-N4-C5-C6 -13°; N1-C2-C16-N17 -32° | 0.00 |
| 2 | H23-N1-C2-C3 177°; N1-C2-C3-N4 179°; C2-C3-N4-C5 61°; C3-N4-C5-C6 -151°; N1-C2-C16-N17 153°; hydrogen bond N1-H···O22 2.26 Å | 0.23 |
| 3 | H23-N1-C2-C3 53°; N1-C2-C3-N4 -57°; C2-C3-N4-C5 118°; C3-N4-C5-C6 -24°; N1-C2-C16-N17 138°; hydrogen bond O22-H···N1 1.86 Å | 0.42 |
| 4 | H23-N1-C2-C3 58°; N1-C2-C3-N4 -180°; C2-C3-N4-C5 66°; C3-N4-C5-C6 23°; N1-C2-C16-N17 -38° | 0.83 |
| 5 | H23-N1-C2-C3 174°; N1-C2-C3-N4 -59°; C2-C3-N4-C5 172°; C3-N4-C5-C6 -161°; N1-C2-C16-N17 155°; hydrogen bond N1-H···O22 2.17 Å | 1.27 |

**C1CSC[C@@H]2NC[C@@H]2C1**

| conformer | shape | energy above the lowest (kcal/mol) |
| --- | --- | --- |
| 1 | differs in other angles | 0.00 |
| 2 | differs in other angles | 1.87 |
| 3 | differs in other angles | 5.07 |